Reaction energies, calculated (gas phase, 298.15 K, ±3 kJ/mol)

reaction	reaction enthalpy (kJ/mol)
CC(=O)NCOC(=O)COC(C)=O + O → CC(=O)NCOC(=O)CO + CC(=O)O	14.0
CC(=O)NCOC(=O)COC(C)=O + C → CC + CC(=O)OCC(=O)OCNC=O	53.4
CC(=O)NCOC(=O)COC(C)=O + ClCl → CC(=O)NCOC(=O)C(Cl)OC(C)=O + Cl	-96.5
CC(=O)NCOC(=O)COC(C)=O + ClCl → CC(=O)NC(Cl)OC(=O)COC(C)=O + Cl	-106.2
CC(=O)NCOC(=O)COC(C)=O + O → CC(=O)O + CC(=O)OCC(=O)OCN	24.3
CC(=O)NCOC(=O)COC(C)=O + O → CC(=O)NCO + CC(=O)OCC(=O)O	19.6